# Computed conformers (isolated molecules, atoms numbered as in the SMILES, hydrogens last, machine-learned potential, ±0.004 eV)

## CCc1nc(N(C/C=N\O)[C@H](N)CC(=O)n2ncnn2)cn1CO

| conformer | shape | relative energy (eV) |
| --- | --- | --- |
| 1 | C1-C2-C3-N4 -100°; N4-C5-N6-C7 122°; C5-N6-C7-C8 -61°; N6-C7-C8-N9 -103°; C8-N9-O10-H33 -176°; hydrogen bond N12-H···N4 2.25 Å; hydrogen bond O24-H···N19 2.07 Å | 0.000 |
| 2 | C1-C2-C3-N4 -93°; N4-C5-N6-C7 -174°; C5-N6-C7-C8 -74°; N6-C7-C8-N9 160°; C8-N9-O10-H33 -179°; hydrogen bond N12-H···N4 2.20 Å | 0.162 |
| 3 | C1-C2-C3-N4 93°; N4-C5-N6-C7 170°; C5-N6-C7-C8 76°; N6-C7-C8-N9 -162°; C8-N9-O10-H33 -179° | 0.187 |
| 4 | C1-C2-C3-N4 -95°; N4-C5-N6-C7 -164°; C5-N6-C7-C8 62°; N6-C7-C8-N9 -133°; C8-N9-O10-H33 -178° | 0.233 |
| 5 | C1-C2-C3-N4 -1°; N4-C5-N6-C7 7°; C5-N6-C7-C8 -143°; N6-C7-C8-N9 -121°; C8-N9-O10-H33 -179°; hydrogen bond N12-H···O10 2.23 Å | 0.270 |

## CCc1nc(Nc2nc(S(C)(=O)=O)c[nH]2)ccc1CNO

| conformer | shape | relative energy (eV) |
| --- | --- | --- |
| 1 | C1-C2-C3-N4 -75°; N4-C5-N6-C7 3°; C5-N6-C7-N8 178°; N8-C9-S10-C11 61°; C17-C18-C19-N20 107°; hydrogen bond N15-H···N4 2.04 Å | 0.000 |
| 2 | C1-C2-C3-N4 -86°; N4-C5-N6-C7 4°; C5-N6-C7-N8 177°; N8-C9-S10-C11 61°; C17-C18-C19-N20 -102°; hydrogen bond N15-H···N4 2.03 Å | 0.001 |
| 3 | C1-C2-C3-N4 -75°; N4-C5-N6-C7 -4°; C5-N6-C7-N8 -177°; N8-C9-S10-C11 -60°; C17-C18-C19-N20 107°; hydrogen bond N15-H···N4 2.04 Å | 0.001 |
| 4 | C1-C2-C3-N4 85°; N4-C5-N6-C7 2°; C5-N6-C7-N8 179°; N8-C9-S10-C11 61°; C17-C18-C19-N20 101°; hydrogen bond N15-H···N4 2.03 Å | 0.002 |
| 5 | C1-C2-C3-N4 -5°; N4-C5-N6-C7 -2°; C5-N6-C7-N8 -179°; N8-C9-S10-C11 -60°; C17-C18-C19-N20 102°; hydrogen bond N15-H···N4 2.04 Å | 0.017 |